Proton affinities (calculated, gas phase, 298.15 K, machine-learned potential, ±0.02 eV)

CCCNC(=O)c1cccc(-c2ccccc2)c1:

ion formed	atom	proton affinity (eV)
CCCNC(=[OH+])c1cccc(-c2ccccc2)c1	O	9.597

c1ccc(N2CCOCC2)cc1:

ion formed	atom	proton affinity (eV)
c1ccc([NH+]2CCOCC2)cc1	N	9.739
c1ccc(N2CC[OH+]CC2)cc1	O	8.457

O=CCC#CC[N+](=O)[O-]:

ion formed	atom	proton affinity (eV)
O=[N+]([O-])CC#CCC=[OH+]	O	8.518

CC(=O)Oc1nc(S(C)(=O)=O)co1:

ion formed	atom	proton affinity (eV)
CC(=O)Oc1[nH+]c(S(C)(=O)=O)co1	N	9.107
CC(=O)Oc1nc(S(C)(=O)=[OH+])co1	O	8.467

C#CC1COC(C(C)(C)C)C1NN:

ion formed	atom	proton affinity (eV)
C#CC1COC(C(C)(C)C)C1[NH2+]N	N	9.652
C#CC1COC(C(C)(C)C)C1N[NH3+]	N	9.474

C=NCC(N)=O:

ion formed	atom	proton affinity (eV)
C=[NH+]CC(N)=O	N	9.428
C=NCC(N)=[OH+]	O	9.250

COP(C)(=O)OCCC(C)=O:

ion formed	atom	proton affinity (eV)
COP(C)(=[OH+])OCCC(C)=O	O	9.734

C[Si](C)(C)C(O)=CC(=O)C[N+](=O)[O-]:

ion formed	atom	proton affinity (eV)
C[Si](C)(C)C(O)=CC(=[OH+])C[N+](=O)[O-]	O	8.817

CC(=O)N(C)CC1CO1:

ion formed	atom	proton affinity (eV)
CC(=[OH+])N(C)CC1CO1	O	9.681

CP(C)c1cn[nH]c1OC(F)(F)F:

ion formed	atom	proton affinity (eV)
C[PH+](C)c1cn[nH]c1OC(F)(F)F	P	9.764
CP(C)c1c[nH+][nH]c1OC(F)(F)F	N	9.167

CP(C)CPCO:

ion formed	atom	proton affinity (eV)
C[PH+](C)CPCO	P	10.032
CP(C)C[PH2+]CO	P	9.424